**Conformers of CC(C)(O)Cc1cnc(NC/C=N\c2ccccc2)cc1C=O (computed, isolated molecules, atoms numbered as in the SMILES, hydrogens last, machine-learned potential, ±0.004 eV)**

conformer	shape	relative energy (eV)
1	C1-C2-O4-H30 -61°; C1-C2-C5-C6 -58°; C2-C5-C6-C7 97°; N8-C9-N10-C11 -15°; C9-N10-C11-C12 -70°	0.000
2	C1-C2-O4-H30 51°; C1-C2-C5-C6 54°; C2-C5-C6-C7 -99°; N8-C9-N10-C11 -16°; C9-N10-C11-C12 -59°	0.011
3	C1-C2-O4-H30 -53°; C1-C2-C5-C6 -55°; C2-C5-C6-C7 -82°; N8-C9-N10-C11 -15°; C9-N10-C11-C12 -59°	0.027
4	C1-C2-O4-H30 -170°; C1-C2-C5-C6 64°; C2-C5-C6-C7 -92°; N8-C9-N10-C11 -12°; C9-N10-C11-C12 75°; hydrogen bond O4-H···O23 2.01 Å	0.038
5	C1-C2-O4-H30 72°; C1-C2-C5-C6 -177°; C2-C5-C6-C7 99°; N8-C9-N10-C11 168°; C9-N10-C11-C12 -61°	0.101